Molecules relaxed and distorted: calculated positions (Å); atoms in the order of the SMILES, hydrogens last

# C#CCCC(=O)OC(=O)CCc1ccccc1

Relaxed:
Positions:
C1 1.779 -3.438 1.965
C2 1.930 -2.245 1.877
C3 2.105 -0.801 1.739
C4 1.807 -0.346 0.312
C5 1.976 1.146 0.199
O6 2.606 1.824 0.951
O7 1.256 1.799 -0.795
C8 0.866 1.160 -1.945
O9 1.470 0.246 -2.426
C10 -0.379 1.790 -2.503
C11 -1.452 2.010 -1.429
C12 -1.625 0.813 -0.527
C13 -1.495 0.946 0.854
C14 -1.592 -0.163 1.691
C15 -1.811 -1.426 1.152
C16 -1.948 -1.568 -0.225
C17 -1.858 -0.457 -1.057
H18 1.657 -4.489 2.050
H19 1.439 -0.287 2.433
H20 3.121 -0.523 2.013
H21 2.483 -0.823 -0.397
H22 0.798 -0.629 0.019
H23 -0.105 2.745 -2.955
H24 -0.727 1.136 -3.299
H25 -2.392 2.248 -1.930
H26 -1.183 2.872 -0.822
H27 -1.301 1.924 1.276
H28 -1.485 -0.041 2.760
H29 -1.867 -2.290 1.797
H30 -2.117 -2.546 -0.653
H31 -1.955 -0.587 -2.127

28.4 kJ/mol higher:
Positions:
C1 1.779 -3.438 1.965
C2 1.930 -2.245 1.877
C3 2.105 -0.801 1.739
C4 1.807 -0.346 0.312
C5 1.976 1.146 0.199
O6 2.606 1.824 0.951
O7 1.256 1.799 -0.795
C8 0.866 1.160 -1.945
O9 1.470 0.246 -2.426
C10 -0.379 1.790 -2.503
C11 -1.452 2.010 -1.429
C12 -1.625 0.813 -0.527
C13 -1.495 0.946 0.854
C14 -1.592 -0.163 1.691
C15 -1.817 -1.494 1.203
C16 -1.948 -1.568 -0.225
C17 -1.858 -0.457 -1.057
H18 1.657 -4.489 2.050
H19 1.439 -0.287 2.433
H20 3.121 -0.523 2.013
H21 2.483 -0.823 -0.397
H22 0.798 -0.629 0.019
H23 -0.105 2.745 -2.955
H24 -0.727 1.136 -3.299
H25 -2.392 2.248 -1.930
H26 -1.183 2.872 -0.822
H27 -1.301 1.924 1.276
H28 -1.485 -0.041 2.760
H29 -1.867 -2.290 1.797
H30 -2.117 -2.546 -0.653
H31 -1.955 -0.587 -2.127

# C#CC/C=C\S[C@H](C=C)[C@H]1CO1

Relaxed:
Positions:
C1 1.443 -4.358 1.844
C2 0.543 -3.596 1.598
C3 -0.538 -2.668 1.270
C4 -0.336 -2.022 -0.071
C5 -0.594 -0.741 -0.349
S6 -1.305 0.380 0.799
C7 -0.513 1.930 0.284
C8 -0.910 2.451 -1.069
C9 -1.914 2.008 -1.822
C10 0.985 1.808 0.455
C11 1.880 1.542 -0.666
O12 1.781 2.856 -0.099
H13 2.231 -5.031 2.071
H14 -1.485 -3.215 1.282
H15 -0.611 -1.899 2.040
H16 0.035 -2.655 -0.867
H17 -0.433 -0.353 -1.346
H18 -0.866 2.639 1.040
H19 -0.304 3.282 -1.411
H20 -2.134 2.476 -2.771
H21 -2.539 1.184 -1.507
H22 1.295 1.489 1.444
H23 1.465 1.451 -1.662
H24 2.819 1.038 -0.488

91.1 kJ/mol higher:
Positions:
C1 1.436 -4.411 1.863
C2 0.604 -3.588 1.587
C3 -0.562 -2.656 1.247
C4 -0.313 -1.949 -0.123
C5 -0.650 -0.731 -0.386
S6 -1.245 0.481 0.731
C7 -0.498 1.913 0.255
C8 -0.924 2.480 -1.041
C9 -1.917 2.021 -1.795
C10 0.965 1.802 0.398
C11 1.905 1.541 -0.679
O12 1.736 2.865 -0.131
H13 2.222 -5.055 2.044
H14 -1.545 -3.201 1.319
H15 -0.542 -1.855 2.016
H16 0.046 -2.598 -0.926
H17 -0.411 -0.365 -1.307
H18 -0.860 2.630 0.998
H19 -0.296 3.243 -1.403
H20 -2.122 2.528 -2.716
H21 -2.585 1.202 -1.461
H22 1.317 1.499 1.473
H23 1.463 1.459 -1.622
H24 2.854 1.012 -0.433

# N#CCn1ccnn1

379.2 kJ/mol higher:
Positions:
N1 -2.996 -1.257 0.032
C2 -1.983 -1.125 0.315
C3 -0.428 -1.281 0.800
N4 0.266 0.001 0.272
C5 0.267 0.696 -1.062
C6 1.130 1.620 -0.718
N7 1.761 1.497 0.325
N8 1.129 0.508 1.183
H9 -0.107 -1.272 1.776
H10 0.114 -2.053 0.255
H11 -0.336 0.263 -1.706
H12 1.259 2.452 -1.599

Relaxed:
Positions:
N1 -2.965 -1.127 0.177
C2 -1.839 -1.160 0.432
C3 -0.404 -1.218 0.722
N4 0.279 -0.036 0.249
C5 0.212 0.586 -0.950
C6 1.126 1.601 -0.843
N7 1.698 1.548 0.391
N8 1.183 0.554 1.052
H9 -0.239 -1.264 1.795
H10 0.013 -2.113 0.262
H11 -0.462 0.277 -1.727
H12 1.399 2.353 -1.558

# O=[N+]([O-])c1ccc(C[C@H](O)[C@H](O)CF)cc1

16.1 kJ/mol higher:
Positions:
O1 0.795 3.411 -3.586
N2 1.015 2.214 -3.696
O3 1.200 1.633 -4.755
C4 1.058 1.414 -2.466
C5 1.326 0.059 -2.559
C6 1.366 -0.689 -1.388
C7 1.136 -0.093 -0.144
C8 1.126 -0.922 1.109
C9 -0.258 -1.495 1.426
O10 -0.732 -2.349 0.399
C11 -1.296 -0.417 1.716
O12 -0.764 0.444 2.708
C13 -2.586 -1.033 2.195
F14 -3.469 0.004 2.497
C15 0.871 1.279 -0.093
C16 0.833 2.043 -1.250
H17 1.504 -0.387 -3.524
H18 1.593 -1.745 -1.438
H19 1.809 -1.764 1.000
H20 1.450 -0.323 1.959
H21 -0.164 -2.127 2.311
H22 -0.692 -1.867 -0.432
H23 -1.496 0.145 0.794
H24 -1.489 0.987 3.031
H25 -3.040 -1.660 1.433
H26 -2.424 -1.601 3.111
H27 0.674 1.790 0.963
H28 0.634 3.102 -1.226

Relaxed:
Positions:
O1 0.795 3.411 -3.586
N2 1.015 2.214 -3.696
O3 1.200 1.633 -4.755
C4 1.058 1.414 -2.466
C5 1.326 0.059 -2.559
C6 1.366 -0.689 -1.388
C7 1.136 -0.093 -0.144
C8 1.126 -0.922 1.109
C9 -0.258 -1.495 1.426
O10 -0.732 -2.349 0.399
C11 -1.296 -0.417 1.716
O12 -0.764 0.444 2.708
C13 -2.586 -1.033 2.195
F14 -3.469 0.004 2.497
C15 0.871 1.279 -0.093
C16 0.833 2.043 -1.250
H17 1.504 -0.387 -3.524
H18 1.593 -1.745 -1.438
H19 1.809 -1.764 1.000
H20 1.450 -0.323 1.959
H21 -0.164 -2.127 2.311
H22 -0.692 -1.867 -0.432
H23 -1.496 0.145 0.794
H24 -1.489 0.987 3.031
H25 -3.040 -1.660 1.433
H26 -2.424 -1.601 3.111
H27 0.692 1.744 0.867
H28 0.634 3.102 -1.226

# Cl[C@H]1CC[C@@H]1c1cccs1

742.5 kJ/mol higher:
Positions:
Cl1 2.420 1.689 0.894
C2 1.816 0.175 0.588
C3 2.031 -0.896 1.458
C4 0.638 -1.553 1.045
C5 0.109 -0.027 0.716
C6 -0.691 0.180 -0.221
C7 -1.703 1.057 -0.360
C8 -2.240 1.274 -1.746
C9 -1.993 0.332 -2.377
S10 -0.604 -0.394 -1.998
H11 2.202 0.014 -0.410
H12 2.212 -0.599 2.420
H13 2.800 -1.767 1.049
H14 0.013 -2.028 1.940
H15 0.650 -2.172 -0.064
H16 0.084 0.510 1.545
H17 -1.883 1.808 0.583
H18 -3.308 1.821 -1.652
H19 -2.274 0.619 -3.459

Relaxed:
Positions:
Cl1 2.401 1.773 1.029
C2 1.763 0.197 0.526
C3 2.067 -1.033 1.387
C4 0.650 -1.533 1.024
C5 0.257 -0.062 0.723
C6 -0.701 0.278 -0.356
C7 -1.737 1.171 -0.309
C8 -2.441 1.277 -1.540
C9 -1.925 0.463 -2.505
S10 -0.589 -0.436 -1.922
H11 2.053 0.052 -0.513
H12 2.128 -0.753 2.436
H13 2.925 -1.639 1.112
H14 0.077 -2.047 1.791
H15 0.654 -2.131 0.113
H16 -0.057 0.426 1.647
H17 -1.979 1.731 0.581
H18 -3.288 1.926 -1.701
H19 -2.258 0.339 -3.521

# FC[C@H]1CC[C@H](CCl)C1

Relaxed:
Positions:
F1 1.263 -1.049 2.886
C2 0.289 -1.401 1.958
C3 0.726 -1.020 0.565
C4 -0.342 -1.466 -0.462
C5 -0.615 -0.237 -1.330
C6 -0.419 0.922 -0.358
C7 -0.277 2.281 -1.000
Cl8 -1.768 2.759 -1.872
C9 0.849 0.508 0.395
H10 0.129 -2.476 2.043
H11 -0.630 -0.880 2.236
H12 1.683 -1.504 0.373
H13 -1.259 -1.750 0.062
H14 -0.026 -2.334 -1.039
H15 0.133 -0.161 -2.126
H16 -1.598 -0.248 -1.796
H17 -1.265 0.950 0.334
H18 0.526 2.285 -1.734
H19 -0.094 3.057 -0.263
H20 1.720 0.744 -0.221
H21 0.975 1.019 1.349

22.2 kJ/mol higher:
Positions:
F1 1.272 -1.062 2.908
C2 0.302 -1.412 1.970
C3 0.707 -1.062 0.578
C4 -0.367 -1.475 -0.477
C5 -0.600 -0.240 -1.314
C6 -0.440 0.934 -0.374
C7 -0.260 2.284 -0.992
Cl8 -1.768 2.767 -1.885
C9 0.837 0.467 0.391
H10 0.138 -2.478 2.015
H11 -0.604 -0.851 2.227
H12 1.693 -1.504 0.358
H13 -1.258 -1.744 0.054
H14 -0.031 -2.320 -1.068
H15 0.141 -0.160 -2.093
H16 -1.601 -0.225 -1.780
H17 -1.230 0.944 0.352
H18 0.486 2.312 -1.721
H19 -0.127 3.067 -0.290
H20 1.702 0.761 -0.249
H21 0.959 1.015 1.341